Calculated conformers (isolated molecules, atoms numbered as in the SMILES, hydrogens last, machine-learned potential, ±0.004 eV)

CN(CC(F)F)C(=O)CCc1ccccc1:

conformer,shape,ΔE (eV)
1,C1-N2-C3-C4 93°; N2-C3-C4-F5 -64°; C1-N2-C7-O8 -167°; N2-C7-C9-C10 -104°; C7-C9-C10-C11 68°,0.000
2,C1-N2-C3-C4 -90°; N2-C3-C4-F5 179°; C1-N2-C7-O8 175°; N2-C7-C9-C10 163°; C7-C9-C10-C11 -74°,0.036
3,C1-N2-C3-C4 -91°; N2-C3-C4-F5 62°; C1-N2-C7-O8 171°; N2-C7-C9-C10 179°; C7-C9-C10-C11 179°,0.049
4,C1-N2-C3-C4 -92°; N2-C3-C4-F5 178°; C1-N2-C7-O8 168°; N2-C7-C9-C10 -169°; C7-C9-C10-C11 77°,0.050
5,C1-N2-C3-C4 99°; N2-C3-C4-F5 -62°; C1-N2-C7-O8 -177°; N2-C7-C9-C10 176°; C7-C9-C10-C11 178°,0.052

CN(CC(F)F)C(=O)CF:

conformer,shape,ΔE (eV)
1,C1-N2-C3-C4 96°; N2-C3-C4-F5 -179°; C1-N2-C7-O8 -172°; N2-C7-C9-F10 46°,0.000
2,C1-N2-C3-C4 -94°; N2-C3-C4-F5 179°; C1-N2-C7-O8 179°; N2-C7-C9-F10 54°,0.023
3,C1-N2-C3-C4 -82°; N2-C3-C4-F5 64°; C1-N2-C7-O8 -3°; N2-C7-C9-F10 -47°,0.043
4,C1-N2-C3-C4 -90°; N2-C3-C4-F5 61°; C1-N2-C7-O8 171°; N2-C7-C9-F10 180°,0.073
5,C1-N2-C3-C4 -70°; N2-C3-C4-F5 68°; C1-N2-C7-O8 176°; N2-C7-C9-F10 178°,0.144